**Computed bond dissociation enthalpy by substituent (isolated molecules, 298.15 K, from a machine-learned potential, ±0.02 eV)**

| substituent | molecule | product | bond dissociation enthalpy (eV) |
| --- | --- | --- | --- |
| silyl | [SiH3]CCC1CCC1 | [SiH3]C[CH]C1CCC1 + [H] | 4.201 |
| H | CCC1CCC1 | C[CH]C1CCC1 + [H] | 4.261 |
| chloromethyl | ClCCCC1CCC1 | ClCC[CH]C1CCC1 + [H] | 4.268 |
| cyclopropyl | C1CC(CCC2CC2)C1 | [CH](CC1CC1)C1CCC1 + [H] | 4.270 |
| amino | NCCC1CCC1 | NC[CH]C1CCC1 + [H] | 4.270 |
| formyl | O=CCCC1CCC1 | O=CC[CH]C1CCC1 + [H] | 4.271 |
| hydroxy | OCCC1CCC1 | OC[CH]C1CCC1 + [H] | 4.279 |
| acetoxy | CC(=O)OCCC1CCC1 | CC(=O)OC[CH]C1CCC1 + [H] | 4.286 |
| fluoro | FCCC1CCC1 | FC[CH]C1CCC1 + [H] | 4.304 |
| cyano | N#CCCC1CCC1 | N#CC[CH]C1CCC1 + [H] | 4.334 |

| substituent | molecule | product | bond dissociation enthalpy (eV) |
| --- | --- | --- | --- |
| bromo | CC(Cl)CCBr | C[CH]Cl + [CH2]CBr | 3.752 |
| tert-butyl | CC(Cl)CCC(C)(C)C | C[CH]Cl + [CH2]CC(C)(C)C | 3.798 |
| methylthio | CSCCC(C)Cl | [CH2]CSC + C[CH]Cl | 3.801 |
| methylsulfonyl | CC(Cl)CCS(C)(=O)=O | C[CH]Cl + [CH2]CS(C)(=O)=O | 3.803 |
| H | CCC(C)Cl | [CH2]C + C[CH]Cl | 3.808 |
| mercapto | CC(Cl)CCS | C[CH]Cl + [CH2]CS | 3.813 |
| isopropyl | CC(C)CCC(C)Cl | [CH2]CC(C)C + C[CH]Cl | 3.816 |
| ethyl | CCCCC(C)Cl | [CH2]CCC + C[CH]Cl | 3.820 |
| methyl | CCCC(C)Cl | [CH2]CC + C[CH]Cl | 3.821 |
| chloro | CC(Cl)CCCl | C[CH]Cl + [CH2]CCl | 3.831 |
| dimethylamino | CC(Cl)CCN(C)C | C[CH]Cl + [CH2]CN(C)C | 3.836 |
| benzyl | CC(Cl)CCCc1ccccc1 | C[CH]Cl + [CH2]CCc1ccccc1 | 3.840 |
| aminomethyl | CC(Cl)CCCN | C[CH]Cl + [CH2]CCN | 3.842 |
| cyclopropyl | CC(Cl)CCC1CC1 | C[CH]Cl + [CH2]CC1CC1 | 3.843 |
| hydroxymethyl | CC(Cl)CCCO | C[CH]Cl + [CH2]CCO | 3.845 |
| trifluoromethyl | CC(Cl)CCC(F)(F)F | C[CH]Cl + [CH2]CC(F)(F)F | 3.852 |
| vinyl | C=CCCC(C)Cl | [CH2]CC=C + C[CH]Cl | 3.855 |
| formyl | CC(Cl)CCC=O | C[CH]Cl + [CH2]CC=O | 3.855 |
| amino | CC(Cl)CCN | C[CH]Cl + [CH2]CN | 3.855 |
| hydroxy | CC(Cl)CCO | C[CH]Cl + [CH2]CO | 3.860 |
| carboxy | CC(Cl)CCC(=O)O | C[CH]Cl + [CH2]CC(=O)O | 3.866 |
| fluoro | CC(Cl)CCF | C[CH]Cl + [CH2]CF | 3.870 |
| methoxycarbonyl | COC(=O)CCC(C)Cl | [CH2]CC(=O)OC + C[CH]Cl | 3.872 |
| acetyl | CC(=O)CCC(C)Cl | [CH2]CC(C)=O + C[CH]Cl | 3.875 |
| acetoxy | CC(=O)OCCC(C)Cl | [CH2]COC(C)=O + C[CH]Cl | 3.879 |
| nitro | CC(Cl)CC[N+](=O)[O-] | C[CH]Cl + [CH2]C[N+](=O)[O-] | 3.884 |
| ethynyl | C#CCCC(C)Cl | C#CC[CH2] + C[CH]Cl | 3.884 |
| phenyl | CC(Cl)CCc1ccccc1 | C[CH]Cl + [CH2]Cc1ccccc1 | 3.887 |
| methoxy | COCCC(C)Cl | [CH2]COC + C[CH]Cl | 3.888 |
| cyano | CC(Cl)CCC#N | C[CH]Cl + [CH2]CC#N | 3.889 |
| carbamoyl | CC(Cl)CCC(N)=O | C[CH]Cl + [CH2]CC(N)=O | 3.894 |
| acetamido | CC(=O)NCCC(C)Cl | [CH2]CNC(C)=O + C[CH]Cl | 3.904 |